Reaction enthalpies from bond strengths (calculated, gas phase, 298.15 K, bond dissociation enthalpies in kJ/mol, from a machine-learned potential, ±2 kJ/mol)

NC(=O)C=CC=C=O + hydrogen bromide (Br) -> NC(=O)C=CBr + ketene (C=C=O); broken C-C in NC(=O)C=CC=C=O 459.0, Br-H in hydrogen bromide (Br) 364.7; formed C-Br in NC(=O)C=CBr 333.7, C-H in ketene (C=C=O) 443.3; ΔH 823.7 - 777.0 = 46.7 kJ/mol

O=C=CC=CBr + chloromethane (CCl) -> bromomethane (CBr) + O=C=CC=CCl; broken Br-C in O=C=CC=CBr 345.2, C-Cl in chloromethane (CCl) 349.7; formed Br-C in bromomethane (CBr) 293.5, C-Cl in O=C=CC=CCl 406.3; ΔH 694.9 - 699.8 = -4.9 kJ/mol